Molecules in contact (calculated, isolated molecules, best geometry found, against the relaxed molecules far apart, from a machine-learned potential, ±0.1 kcal/mol):

pair: interaction energy (kcal/mol), closest contact
N#CC#[N+][O-] with acetylene (C#C): -2.9, O···H 3.07 Å
[SiH3]C1=CC1 with methanethiol (CS): -3.0, H···H 2.52 Å
NC(=O)NS with ethylene (C=C): -3.9, H···H 2.55 Å
chloromethane (CCl) with benzonitrile (N#Cc1ccccc1): -3.9, H···N 2.43 Å
C#C/C=C/S with hydrogen chloride (Cl): -4.0, C···H 2.38 Å
CCN(C)C with methyl formate (COC=O): -4.4, N···H 2.46 Å
OCCCS with ethylene oxide (C1CO1): -6.4, H···O 2.03 Å
N[C@@H]1CO1 with acetonitrile (CC#N): -6.6, O···H 2.31 Å
NC(=O)NF with hydrogen sulfide (S): -10.1, O···H 2.23 Å
C[C@@H]1O[C@@H]1N with acetic acid (CC(=O)O): -11.4, O···H 1.70 Å
O=[N+]([O-])/C=N/O with ethylene oxide (C1CO1): -11.5, H···O 1.73 Å
C#C[S@@](C)=O with 2-pyridone (O=c1cccc[nH]1): -13.6, O···H 1.82 Å